Deprotonation enthalpy by substituent, calculated (isolated molecules, 298.15 K, ±2 kJ/mol)

{"substituent": "nitro", "molecule": "CSN1CCC([N+](=O)[O-])CC1", "product": "CSN1CC[C-]([N+](=O)[O-])CC1", "deprotonation_enthalpy_kj_per_mol": 1475.0}
{"substituent": "formyl", "molecule": "CSN1CCC(C=O)CC1", "product": "CSN1CC[C-](C=O)CC1", "deprotonation_enthalpy_kj_per_mol": 1498.7}
{"substituent": "acetyl", "molecule": "CSN1CCC(C(C)=O)CC1", "product": "CSN1CC[C-](C(C)=O)CC1", "deprotonation_enthalpy_kj_per_mol": 1518.7}
{"substituent": "methylsulfonyl", "molecule": "CSN1CCC(S(C)(=O)=O)CC1", "product": "CSN1CC[C-](S(C)(=O)=O)CC1", "deprotonation_enthalpy_kj_per_mol": 1519.5}
{"substituent": "carboxy", "molecule": "CSN1CCC(C(=O)O)CC1", "product": "CSN1CC[C-](C(=O)O)CC1", "deprotonation_enthalpy_kj_per_mol": 1520.9}
{"substituent": "methoxycarbonyl", "molecule": "COC(=O)C1CCN(SC)CC1", "product": "COC(=O)[C-]1CCN(SC)CC1", "deprotonation_enthalpy_kj_per_mol": 1533.6}
{"substituent": "cyano", "molecule": "CSN1CCC(C#N)CC1", "product": "CSN1CC[C-](C#N)CC1", "deprotonation_enthalpy_kj_per_mol": 1547.0}
{"substituent": "carbamoyl", "molecule": "CSN1CCC(C(N)=O)CC1", "product": "CSN1CC[C-](C(N)=O)CC1", "deprotonation_enthalpy_kj_per_mol": 1547.7}